Computed electron affinities of radicals (gas phase, 298.15 K, ±1.9 kJ/mol):

| radical | anion | electron affinity (kJ/mol) |
| --- | --- | --- |
| C=CCOC(=O)[CH]C=O | C=CCOC(=O)[CH-]C=O | 278.9 |
| COC(=S)[CH]S(C)=O | COC(=S)[CH-]S(C)=O | 270.9 |
| [CH2]S(=O)(=O)C(=C)C=C | C=CC(=C)S([CH2-])(=O)=O | 228.0 |
| CCOC1CC([N]O)N1 | CCOC1CC([N-]O)N1 | 73.4 |
| CCOC1CC(N[O])N1 | CCOC1CC(N[O-])N1 | 72.1 |
| CCOC1CC(NO)[N]1 | CCOC1CC(NO)[N-]1 | 177.1 |
| [CH2]C(=O)c1ncnn1C | [CH2-]C(=O)c1ncnn1C | 225.9 |
| CC[N]C(=O)OCN | CC[N-]C(=O)OCN | 254.2 |
| CC(N)C[CH]C=O | CC(N)C[CH-]C=O | 190.3 |
| [NH]C(=O)CSCCO | [NH-]C(=O)CSCCO | 341.5 |
| NC(=O)[CH]SCCO | NC(=O)[CH-]SCCO | 217.5 |
| CSC1[N]C1[N+](=O)[O-] | CSC1[N-]C1[N+](=O)[O-] | 268.1 |